Enthalpies of homolysis (computed, isolated molecules, 298.15 K, machine-learned potential, ±2 kJ/mol):

C#CN1CC(OC(C)=O)CC1=O:

{"bond": "C-N", "radicals_formed": "[C]#C + CC(=O)OC1C[N]C(=O)C1", "enthalpy_of_homolysis_kj_per_mol": 517}
{"bond": "C-H", "radicals_formed": "[C]#CN1CC(OC(C)=O)CC1=O + hydrogen atom ([H])", "enthalpy_of_homolysis_kj_per_mol": 516}
{"bond": "C-O", "radicals_formed": "C#CN1CC([O])CC1=O + acetyl radical (C[C]=O)", "enthalpy_of_homolysis_kj_per_mol": 424}
{"bond": "C-H", "radicals_formed": "C#CN1C[C](OC(C)=O)CC1=O + hydrogen atom ([H])", "enthalpy_of_homolysis_kj_per_mol": 416}
{"bond": "C-H", "radicals_formed": "C#CN1CC(OC([CH2])=O)CC1=O + hydrogen atom ([H])", "enthalpy_of_homolysis_kj_per_mol": 412}
{"bond": "C-H", "radicals_formed": "C#CN1CC(OC(C)=O)[CH]C1=O + hydrogen atom ([H])", "enthalpy_of_homolysis_kj_per_mol": 405}
{"bond": "C-C", "radicals_formed": "C#CN1CC(O[C]=O)CC1=O + methyl radical ([CH3])", "enthalpy_of_homolysis_kj_per_mol": 400}
{"bond": "C-H", "radicals_formed": "C#CN1[CH]C(OC(C)=O)CC1=O + hydrogen atom ([H])", "enthalpy_of_homolysis_kj_per_mol": 394}
{"bond": "C-O", "radicals_formed": "C#CN1C[CH]CC1=O + CC([O])=O", "enthalpy_of_homolysis_kj_per_mol": 369}

C#CN1CCCC1=O:

{"bond": "C-N", "radicals_formed": "[C]#C + O=C1CCC[N]1", "enthalpy_of_homolysis_kj_per_mol": 517}
{"bond": "C-H", "radicals_formed": "[C]#CN1CCCC1=O + hydrogen atom ([H])", "enthalpy_of_homolysis_kj_per_mol": 514}
{"bond": "C-H", "radicals_formed": "C#CN1C[CH]CC1=O + hydrogen atom ([H])", "enthalpy_of_homolysis_kj_per_mol": 411}
{"bond": "C-H", "radicals_formed": "C#CN1CC[CH]C1=O + hydrogen atom ([H])", "enthalpy_of_homolysis_kj_per_mol": 396}
{"bond": "C-H", "radicals_formed": "C#CN1[CH]CCC1=O + hydrogen atom ([H])", "enthalpy_of_homolysis_kj_per_mol": 396}

C=CC1CC(=O)N(C#N)C1:

{"bond": "C-N", "radicals_formed": "C=CC1C[N]C(=O)C1 + [C]#N", "enthalpy_of_homolysis_kj_per_mol": 487}
{"bond": "C-H", "radicals_formed": "[CH]=CC1CC(=O)N(C#N)C1 + hydrogen atom ([H])", "enthalpy_of_homolysis_kj_per_mol": 467}
{"bond": "C-H", "radicals_formed": "C=[C]C1CC(=O)N(C#N)C1 + hydrogen atom ([H])", "enthalpy_of_homolysis_kj_per_mol": 456}
{"bond": "C-C", "radicals_formed": "vinyl radical ([CH]=C) + N#CN1C[CH]CC1=O", "enthalpy_of_homolysis_kj_per_mol": 414}
{"bond": "C-H", "radicals_formed": "C=CC1[CH]N(C#N)C(=O)C1 + hydrogen atom ([H])", "enthalpy_of_homolysis_kj_per_mol": 402}
{"bond": "C-H", "radicals_formed": "C=CC1[CH]C(=O)N(C#N)C1 + hydrogen atom ([H])", "enthalpy_of_homolysis_kj_per_mol": 400}
{"bond": "C-H", "radicals_formed": "C=C[C]1CC(=O)N(C#N)C1 + hydrogen atom ([H])", "enthalpy_of_homolysis_kj_per_mol": 350}

C=CC1CC(=O)N(C(=O)O)C1:

{"bond": "O-H", "radicals_formed": "C=CC1CC(=O)N(C([O])=O)C1 + hydrogen atom ([H])", "enthalpy_of_homolysis_kj_per_mol": 482}
{"bond": "C-O", "radicals_formed": "C=CC1CC(=O)N([C]=O)C1 + hydroxyl radical ([OH])", "enthalpy_of_homolysis_kj_per_mol": 476}
{"bond": "C-H", "radicals_formed": "[CH]=CC1CC(=O)N(C(=O)O)C1 + hydrogen atom ([H])", "enthalpy_of_homolysis_kj_per_mol": 467}
{"bond": "C-H", "radicals_formed": "C=[C]C1CC(=O)N(C(=O)O)C1 + hydrogen atom ([H])", "enthalpy_of_homolysis_kj_per_mol": 457}
{"bond": "C-N", "radicals_formed": "C=CC1C[N]C(=O)C1 + O=[C]O", "enthalpy_of_homolysis_kj_per_mol": 447}
{"bond": "C-C", "radicals_formed": "vinyl radical ([CH]=C) + O=C(O)N1C[CH]CC1=O", "enthalpy_of_homolysis_kj_per_mol": 413}
{"bond": "C-H", "radicals_formed": "C=CC1[CH]N(C(=O)O)C(=O)C1 + hydrogen atom ([H])", "enthalpy_of_homolysis_kj_per_mol": 402}
{"bond": "C-H", "radicals_formed": "C=CC1[CH]C(=O)N(C(=O)O)C1 + hydrogen atom ([H])", "enthalpy_of_homolysis_kj_per_mol": 398}
{"bond": "C-H", "radicals_formed": "C=C[C]1CC(=O)N(C(=O)O)C1 + hydrogen atom ([H])", "enthalpy_of_homolysis_kj_per_mol": 348}

C=CC1CC(=O)N(C(C)=O)C1:

{"bond": "C-H", "radicals_formed": "[CH]=CC1CC(=O)N(C(C)=O)C1 + hydrogen atom ([H])", "enthalpy_of_homolysis_kj_per_mol": 467}
{"bond": "C-H", "radicals_formed": "C=[C]C1CC(=O)N(C(C)=O)C1 + hydrogen atom ([H])", "enthalpy_of_homolysis_kj_per_mol": 455}
{"bond": "C-N", "radicals_formed": "C=CC1C[N]C(=O)C1 + acetyl radical (C[C]=O)", "enthalpy_of_homolysis_kj_per_mol": 417}
{"bond": "C-C", "radicals_formed": "vinyl radical ([CH]=C) + CC(=O)N1C[CH]CC1=O", "enthalpy_of_homolysis_kj_per_mol": 413}
{"bond": "C-H", "radicals_formed": "[CH2]C(=O)N1CC(C=C)CC1=O + hydrogen atom ([H])", "enthalpy_of_homolysis_kj_per_mol": 409}
{"bond": "C-H", "radicals_formed": "C=CC1[CH]N(C(C)=O)C(=O)C1 + hydrogen atom ([H])", "enthalpy_of_homolysis_kj_per_mol": 399}
{"bond": "C-H", "radicals_formed": "C=CC1[CH]C(=O)N(C(C)=O)C1 + hydrogen atom ([H])", "enthalpy_of_homolysis_kj_per_mol": 398}
{"bond": "C-C", "radicals_formed": "C=CC1CC(=O)N([C]=O)C1 + methyl radical ([CH3])", "enthalpy_of_homolysis_kj_per_mol": 381}
{"bond": "C-H", "radicals_formed": "C=C[C]1CC(=O)N(C(C)=O)C1 + hydrogen atom ([H])", "enthalpy_of_homolysis_kj_per_mol": 348}

C=CC1CC(=O)N(C(C)C)C1:

{"bond": "C-H", "radicals_formed": "[CH]=CC1CC(=O)N(C(C)C)C1 + hydrogen atom ([H])", "enthalpy_of_homolysis_kj_per_mol": 466}
{"bond": "C-H", "radicals_formed": "C=[C]C1CC(=O)N(C(C)C)C1 + hydrogen atom ([H])", "enthalpy_of_homolysis_kj_per_mol": 454}
{"bond": "C-H", "radicals_formed": "[CH2]C(C)N1CC(C=C)CC1=O + hydrogen atom ([H])", "enthalpy_of_homolysis_kj_per_mol": 426}
{"bond": "C-C", "radicals_formed": "vinyl radical ([CH]=C) + CC(C)N1C[CH]CC1=O", "enthalpy_of_homolysis_kj_per_mol": 413}
{"bond": "C-H", "radicals_formed": "C=CC1[CH]C(=O)N(C(C)C)C1 + hydrogen atom ([H])", "enthalpy_of_homolysis_kj_per_mol": 402}
{"bond": "C-H", "radicals_formed": "C=CC1CC(=O)N([C](C)C)C1 + hydrogen atom ([H])", "enthalpy_of_homolysis_kj_per_mol": 397}
{"bond": "C-N", "radicals_formed": "C=CC1C[N]C(=O)C1 + isopropyl radical (C[CH]C)", "enthalpy_of_homolysis_kj_per_mol": 394}
{"bond": "C-H", "radicals_formed": "C=CC1[CH]N(C(C)C)C(=O)C1 + hydrogen atom ([H])", "enthalpy_of_homolysis_kj_per_mol": 386}
{"bond": "C-H", "radicals_formed": "C=C[C]1CC(=O)N(C(C)C)C1 + hydrogen atom ([H])", "enthalpy_of_homolysis_kj_per_mol": 347}
{"bond": "C-C", "radicals_formed": "C=CC1CC(=O)N([CH]C)C1 + methyl radical ([CH3])", "enthalpy_of_homolysis_kj_per_mol": 347}

C=CC1CC(=O)N(C(N)=O)C1:

{"bond": "N-H", "radicals_formed": "C=CC1CC(=O)N(C([NH])=O)C1 + hydrogen atom ([H])", "enthalpy_of_homolysis_kj_per_mol": 481}
{"bond": "C-H", "radicals_formed": "[CH]=CC1CC(=O)N(C(N)=O)C1 + hydrogen atom ([H])", "enthalpy_of_homolysis_kj_per_mol": 464}
{"bond": "C-H", "radicals_formed": "C=[C]C1CC(=O)N(C(N)=O)C1 + hydrogen atom ([H])", "enthalpy_of_homolysis_kj_per_mol": 452}
{"bond": "C-N", "radicals_formed": "C=CC1CC(=O)N([C]=O)C1 + amino radical ([NH2])", "enthalpy_of_homolysis_kj_per_mol": 438}
{"bond": "C-N", "radicals_formed": "C=CC1C[N]C(=O)C1 + N[C]=O", "enthalpy_of_homolysis_kj_per_mol": 431}
{"bond": "C-C", "radicals_formed": "vinyl radical ([CH]=C) + NC(=O)N1C[CH]CC1=O", "enthalpy_of_homolysis_kj_per_mol": 410}
{"bond": "C-H", "radicals_formed": "C=CC1[CH]N(C(N)=O)C(=O)C1 + hydrogen atom ([H])", "enthalpy_of_homolysis_kj_per_mol": 398}
{"bond": "C-H", "radicals_formed": "C=CC1[CH]C(=O)N(C(N)=O)C1 + hydrogen atom ([H])", "enthalpy_of_homolysis_kj_per_mol": 395}
{"bond": "C-H", "radicals_formed": "C=C[C]1CC(=O)N(C(N)=O)C1 + hydrogen atom ([H])", "enthalpy_of_homolysis_kj_per_mol": 345}

C=CC1CC(=O)N(C)C1:

{"bond": "C-H", "radicals_formed": "[CH]=CC1CC(=O)N(C)C1 + hydrogen atom ([H])", "enthalpy_of_homolysis_kj_per_mol": 466}
{"bond": "C-H", "radicals_formed": "C=[C]C1CC(=O)N(C)C1 + hydrogen atom ([H])", "enthalpy_of_homolysis_kj_per_mol": 454}
{"bond": "C-C", "radicals_formed": "vinyl radical ([CH]=C) + CN1C[CH]CC1=O", "enthalpy_of_homolysis_kj_per_mol": 413}
{"bond": "C-H", "radicals_formed": "C=CC1[CH]C(=O)N(C)C1 + hydrogen atom ([H])", "enthalpy_of_homolysis_kj_per_mol": 401}
{"bond": "C-N", "radicals_formed": "C=CC1C[N]C(=O)C1 + methyl radical ([CH3])", "enthalpy_of_homolysis_kj_per_mol": 393}
{"bond": "C-H", "radicals_formed": "[CH2]N1CC(C=C)CC1=O + hydrogen atom ([H])", "enthalpy_of_homolysis_kj_per_mol": 390}
{"bond": "C-H", "radicals_formed": "C=CC1[CH]N(C)C(=O)C1 + hydrogen atom ([H])", "enthalpy_of_homolysis_kj_per_mol": 387}
{"bond": "C-H", "radicals_formed": "C=C[C]1CC(=O)N(C)C1 + hydrogen atom ([H])", "enthalpy_of_homolysis_kj_per_mol": 347}